# Tautomeric equilibria (calculated, gas phase, 298.15 K, machine-learned potential, ±0.5 kcal/mol)

tautomer A: tautomer B | ΔH (A to B) (kcal/mol) | ΔG (A to B) (kcal/mol) | B at equilibrium (%)
C#CCNC(O)=NOC(=C)O: C#CCNC(=O)NOC(C)=O | -32.4 | -33.8 | >99
C#CCNC(O)=NOC(C)=O: C#CCNC(=O)NOC(C)=O | -9.8 | -10.9 | >99
C#CCNC(=O)NOC(=C)O: C#CCNC(=O)NOC(C)=O | -24.8 | -25.8 | >99
C#CCN=C(O)NOC(=C)O: C#CCNC(=O)NOC(C)=O | -39.2 | -41.4 | >99
C#CCN=C(O)NS(C)(=O)=O: C#CCNC(=O)NS(C)(=O)=O | -16.7 | -17.3 | >99
C#CCNC(O)=NS(C)(=O)=O: C#CCNC(=O)NS(C)(=O)=O | -5.2 | -5.8 | >99
C#CCNC(=O)N=C1CC=CO1: C#CCNC(=O)Nc1ccco1 | -4.7 | -5.6 | >99
C#CCN=C(O)N=C1CC=CO1: C#CCNC(=O)Nc1ccco1 | -20.2 | -21.4 | >99
C#CCN=C(O)Nc1ccco1: C#CCNC(=O)Nc1ccco1 | -15.3 | -16.5 | >99
C#CCNC(O)=Nc1ccco1: C#CCNC(=O)Nc1ccco1 | -8.9 | -9.9 | >99
C#CNC(O)=NN(C)C: C#CNC(=O)NN(C)C | -11.2 | -11.1 | >99
C#CN=C(O)NN(C)C: C#CNC(=O)NN(C)C | -9.3 | -9.8 | >99
C#CN=C(O)NOC(C)=O: C#CNC(=O)NOC(C)=O | -8.9 | -9.3 | >99
C#CNC(=O)NOC(=C)O: C#CNC(=O)NOC(C)=O | -24.1 | -25.2 | >99
C#CN=C(O)NOC(=C)O: C#CNC(=O)NOC(C)=O | -33.2 | -34.7 | >99
C#CNC(O)=NOC(C)=O: C#CNC(=O)NOC(C)=O | -10.4 | -10.1 | >99
CC(C)=NC(O)=NC(=N)O: C=C(C)NC(=O)NC(N)=O | -21.5 | -21.3 | >99
C=C(C)NC(O)=NC(N)=O: C=C(C)NC(=O)NC(N)=O | -7.3 | -7.4 | >99
C=C(C)N=C(O)NC(=N)O: C=C(C)NC(=O)NC(N)=O | -29.7 | -30.0 | >99
C=C(C)NC(O)=NC(=N)O: C=C(C)NC(=O)NC(N)=O | -21.4 | -22.4 | >99
C=C(C)N=C(O)NS(C)=O: C=C(C)NC(=O)NS(C)=O | -13.7 | -13.9 | >99
CC(C)=NC(=O)NS(C)=O: C=C(C)NC(=O)NS(C)=O | 0.5 | 1.4 | 8
CC(C)=NC(O)=NS(C)=O: C=C(C)NC(=O)NS(C)=O | -3.6 | -3.1 | >99
C=C(C)NC(O)=NS(C)=O: C=C(C)NC(=O)NS(C)=O | -3.1 | -3.7 | >99
C=CCNC(O)=NC1CO1: C=CCNC(=O)NC1CO1 | -10.2 | -10.9 | >99
C=CCN=C(O)NC1CO1: C=CCNC(=O)NC1CO1 | -16.6 | -17.2 | >99
C=CCNC(O)=NCC#N: C=CCNC(=O)NCC#N | -14.6 | -14.3 | >99
C=CCN=C(O)NCC#N: C=CCNC(=O)NCC#N | -15.3 | -16.0 | >99
C=CCNC(O)=NCF: C=CCNC(=O)NCF | -15.0 | -15.7 | >99
C=CCN=C(O)NCF: C=CCNC(=O)NCF | -15.9 | -16.3 | >99
C=CCNC(O)=NCc1ccccc1: C=CCNC(=O)NCc1ccccc1 | -16.9 | -16.4 | >99
C=CCN=C(O)NCc1ccccc1: C=CCNC(=O)NCc1ccccc1 | -16.4 | -16.2 | >99
C=CCNC(O)=NS(C)(=O)=O: C=CCNC(=O)NS(C)(=O)=O | -5.0 | -5.4 | >99
C=CCN=C(O)NS(C)(=O)=O: C=CCNC(=O)NS(C)(=O)=O | -17.5 | -17.8 | >99